Conformers (calculated, isolated molecules, atoms numbered as in the SMILES, hydrogens last, from a machine-learned potential, ±0.1 kcal/mol)

C=CO[C@H](/C=C/CCl)OC(F)(F)F:

conformer: shape | ΔE (kcal/mol)
- 1: C1-C2-O3-C4 179°; C2-O3-C4-C5 58°; O3-C4-C5-C6 -132°; C5-C6-C7-Cl8 -117°; O3-C4-O9-C10 -85° | 0.00
- 2: C1-C2-O3-C4 -4°; C2-O3-C4-C5 -164°; O3-C4-C5-C6 126°; C5-C6-C7-Cl8 122°; O3-C4-O9-C10 -156° | 0.03
- 3: C1-C2-O3-C4 -4°; C2-O3-C4-C5 -165°; O3-C4-C5-C6 125°; C5-C6-C7-Cl8 -119°; O3-C4-O9-C10 -156° | 0.16
- 4: C1-C2-O3-C4 -176°; C2-O3-C4-C5 -170°; O3-C4-C5-C6 126°; C5-C6-C7-Cl8 -120°; O3-C4-O9-C10 -138° | 0.21
- 5: C1-C2-O3-C4 -174°; C2-O3-C4-C5 -168°; O3-C4-C5-C6 5°; C5-C6-C7-Cl8 -121°; O3-C4-O9-C10 -134° | 0.25

C=CO[C@H](/C=C\CCl)OC(F)(F)F:

- 1: C1-C2-O3-C4 -6°; C2-O3-C4-C5 -164°; O3-C4-C5-C6 137°; C5-C6-C7-Cl8 -119°; O3-C4-O9-C10 -157° | 0.00
- 2: C1-C2-O3-C4 8°; C2-O3-C4-C5 -83°; O3-C4-C5-C6 145°; C5-C6-C7-Cl8 -111°; O3-C4-O9-C10 -92° | 0.11
- 3: C1-C2-O3-C4 169°; C2-O3-C4-C5 -170°; O3-C4-C5-C6 126°; C5-C6-C7-Cl8 122°; O3-C4-O9-C10 -139° | 0.61
- 4: C1-C2-O3-C4 -11°; C2-O3-C4-C5 -161°; O3-C4-C5-C6 162°; C5-C6-C7-Cl8 -116°; O3-C4-O9-C10 50° | 0.61
- 5: C1-C2-O3-C4 -165°; C2-O3-C4-C5 60°; O3-C4-C5-C6 169°; C5-C6-C7-Cl8 -122°; O3-C4-O9-C10 -78° | 1.02

CC(=O)C/C(=C/C#N)C1CC1:

- 1: C1-C2-C4-C5 70°; C2-C4-C5-C6 -116°; C4-C5-C9-C10 146° | 0.00
- 2: C1-C2-C4-C5 -171°; C2-C4-C5-C6 -114°; C4-C5-C9-C10 67° | 0.03
- 3: C1-C2-C4-C5 -76°; C2-C4-C5-C6 112°; C4-C5-C9-C10 -147° | 0.47
- 4: C1-C2-C4-C5 66°; C2-C4-C5-C6 -117°; C4-C5-C9-C10 146° | 0.51

CC(=O)C/C(=C\C#N)C1CC1:

- 1: C1-C2-C4-C5 -92°; C2-C4-C5-C6 101°; C4-C5-C9-C10 -169° | 0.00
- 2: C1-C2-C4-C5 76°; C2-C4-C5-C6 -108°; C4-C5-C9-C10 -96° | 0.33
- 3: C1-C2-C4-C5 86°; C2-C4-C5-C6 -108°; C4-C5-C9-C10 -150° | 0.34
- 4: C1-C2-C4-C5 -175°; C2-C4-C5-C6 108°; C4-C5-C9-C10 -85° | 0.34
- 5: C1-C2-C4-C5 -171°; C2-C4-C5-C6 84°; C4-C5-C9-C10 84° | 0.56

O=C[C@H]1C=CCOO1:

conformer: shape; ΔE (kcal/mol)
- 1: O1-C2-C3-C4 61°; 0.00
- 2: O1-C2-C3-C4 50°; 1.31
- 3: O1-C2-C3-C4 -134°; 3.29
- 4: O1-C2-C3-C4 -121°; 3.63

COCC#CCN(C)C:

conformer: shape | ΔE (kcal/mol)
- 1: C1-O2-C3-C4 -66°; C5-C6-N7-C8 -62° | 0.00
- 2: C1-O2-C3-C4 65°; C5-C6-N7-C8 -64° | 0.81
- 3: C1-O2-C3-C4 -67°; C5-C6-N7-C8 174° | 0.93
- 4: C1-O2-C3-C4 66°; C5-C6-N7-C8 -63° | 1.01
- 5: C1-O2-C3-C4 180°; C5-C6-N7-C8 62° | 1.14